**Bond strengths, calculated (gas phase, 298.15 K, some bonds left out, from a machine-learned potential, ±1.9 kJ/mol)**

CNC(=O)COO:

{"bond": "O-O", "radicals_formed": "CNC(=O)C[O] + [OH] (hydroxyl radical)", "bond_dissociation_enthalpy_kj_per_mol": 181}
{"bond": "C-O", "radicals_formed": "[CH2]C(=O)NC + [O]O", "bond_dissociation_enthalpy_kj_per_mol": 280}
{"bond": "O-H", "radicals_formed": "CNC(=O)CO[O] + [H] (hydrogen atom)", "bond_dissociation_enthalpy_kj_per_mol": 366}
{"bond": "C-H", "radicals_formed": "[CH2]NC(=O)COO + [H] (hydrogen atom)", "bond_dissociation_enthalpy_kj_per_mol": 392}
{"bond": "C-N", "radicals_formed": "[CH3] (methyl radical) + [NH]C(=O)COO", "bond_dissociation_enthalpy_kj_per_mol": 402}
{"bond": "C-N", "radicals_formed": "C[NH] + O=[C]COO", "bond_dissociation_enthalpy_kj_per_mol": 410}
{"bond": "N-H", "radicals_formed": "C[N]C(=O)COO + [H] (hydrogen atom)", "bond_dissociation_enthalpy_kj_per_mol": 451}

C#CC=C=CC1CO1:

{"bond": "C-C", "radicals_formed": "[CH]=C=CC#C + [CH]1CO1", "bond_dissociation_enthalpy_kj_per_mol": 339}
{"bond": "C-H", "radicals_formed": "C#C[C]=C=CC1CO1 + [H] (hydrogen atom)", "bond_dissociation_enthalpy_kj_per_mol": 343}
{"bond": "C-H", "radicals_formed": "C#CC=C=[C]C1CO1 + [H] (hydrogen atom)", "bond_dissociation_enthalpy_kj_per_mol": 357}
{"bond": "C-H", "radicals_formed": "C#CC=C=C[C]1CO1 + [H] (hydrogen atom)", "bond_dissociation_enthalpy_kj_per_mol": 406}
{"bond": "C-H", "radicals_formed": "C#CC=C=CC1[CH]O1 + [H] (hydrogen atom)", "bond_dissociation_enthalpy_kj_per_mol": 434}
{"bond": "C-C", "radicals_formed": "[C]#C + [CH]=C=CC1CO1", "bond_dissociation_enthalpy_kj_per_mol": 477}
{"bond": "C-H", "radicals_formed": "[C]#CC=C=CC1CO1 + [H] (hydrogen atom)", "bond_dissociation_enthalpy_kj_per_mol": 548}

C=CCO[N+](=O)[O-]:

{"bond": "N-O", "radicals_formed": "C=CC[O] + O=[N+][O-]", "bond_dissociation_enthalpy_kj_per_mol": 173}
{"bond": "C-O", "radicals_formed": "[CH2]C=C (allyl radical) + [O][N+](=O)[O-]", "bond_dissociation_enthalpy_kj_per_mol": 282}
{"bond": "C-H", "radicals_formed": "C=C[CH]O[N+](=O)[O-] + [H] (hydrogen atom)", "bond_dissociation_enthalpy_kj_per_mol": 355}
{"bond": "C-C", "radicals_formed": "[CH]=C (vinyl radical) + [CH2]O[N+](=O)[O-]", "bond_dissociation_enthalpy_kj_per_mol": 419}
{"bond": "C-H", "radicals_formed": "C=[C]CO[N+](=O)[O-] + [H] (hydrogen atom)", "bond_dissociation_enthalpy_kj_per_mol": 459}
{"bond": "C-H", "radicals_formed": "[CH]=CCO[N+](=O)[O-] + [H] (hydrogen atom)", "bond_dissociation_enthalpy_kj_per_mol": 468}

C=C(C=COC)C(C)C:

{"bond": "C-O", "radicals_formed": "C=C(C=C[O])C(C)C + [CH3] (methyl radical)", "bond_dissociation_enthalpy_kj_per_mol": 231}
{"bond": "C-C", "radicals_formed": "C=C([CH]C)C=COC + [CH3] (methyl radical)", "bond_dissociation_enthalpy_kj_per_mol": 319}
{"bond": "C-H", "radicals_formed": "C=C(C=COC)[C](C)C + [H] (hydrogen atom)", "bond_dissociation_enthalpy_kj_per_mol": 366}
{"bond": "C-C", "radicals_formed": "C=[C]C=COC + C[CH]C (isopropyl radical)", "bond_dissociation_enthalpy_kj_per_mol": 377}
{"bond": "C-H", "radicals_formed": "[CH2]OC=CC(=C)C(C)C + [H] (hydrogen atom)", "bond_dissociation_enthalpy_kj_per_mol": 411}
{"bond": "C-O", "radicals_formed": "[CH]=CC(=C)C(C)C + C[O] (methoxy radical)", "bond_dissociation_enthalpy_kj_per_mol": 418}
{"bond": "C-H", "radicals_formed": "[CH2]C(C)C(=C)C=COC + [H] (hydrogen atom)", "bond_dissociation_enthalpy_kj_per_mol": 425}
{"bond": "C-H", "radicals_formed": "C=C([C]=COC)C(C)C + [H] (hydrogen atom)", "bond_dissociation_enthalpy_kj_per_mol": 428}
{"bond": "C-H", "radicals_formed": "C=C(C=[C]OC)C(C)C + [H] (hydrogen atom)", "bond_dissociation_enthalpy_kj_per_mol": 455}
{"bond": "C-H", "radicals_formed": "[CH]=C(C=COC)C(C)C + [H] (hydrogen atom)", "bond_dissociation_enthalpy_kj_per_mol": 470}
{"bond": "C-C", "radicals_formed": "C=[C]C(C)C + [CH]=COC", "bond_dissociation_enthalpy_kj_per_mol": 471}